Computed isomers (gas phase, 298.15 K):

C17H15N3O2 (±0.9 kcal/mol):

isomer: ΔH relative to the lowest isomer listed (kcal/mol)
O=C(N[C@@H](c1ccco1)c1[nH]cc2c1CC2)c1ccccn1: 61.7
O/N=C/CCc1ccccc1Oc1nccc2cnccc12: 54.9
COC(=O)c1cc(/N=C/c2ccccc2)cc(CN)c1C#N: 25.9
Cc1cccc2nc(CO)c(C(=O)Nc3ccccc3)nc12: 0.0

C4H8N2OS (±0.18 kcal/mol):

NC/C=N/C(=O)CS: 0.0
NC/C=N\C(=O)CS: 0.4